**Heats of reaction, calculated (isolated molecules, 298.15 K, from a machine-learned potential, ±0.8 kcal/mol)**

{"reaction": "CCc1ncc(C(F)(F)F)nc1Cl + hydrogen chloride (Cl) -> CCc1cnc(C(F)(F)F)cn1 + chlorine (ClCl)", "type": "reverse of the chlorination of the aromatic ring", "delta_h_kcal_per_mol": 29.5}
{"reaction": "ethane (CC) + Cc1cnc(C(F)(F)F)cn1 -> CCc1cnc(C(F)(F)F)cn1 + methane (C)", "type": "reverse of the exchange of groups with methane", "delta_h_kcal_per_mol": -2.8}
{"reaction": "CC(Cl)c1cnc(C(F)(F)F)cn1 + hydrogen chloride (Cl) -> CCc1cnc(C(F)(F)F)cn1 + chlorine (ClCl)", "type": "reverse of the chlorination of a saturated carbon", "delta_h_kcal_per_mol": 28.3}
{"reaction": "CCc1cnc(C(F)(F)F)c([N+](=O)[O-])n1 + water (O) -> CCc1cnc(C(F)(F)F)cn1 + nitric acid (O[N+](=O)[O-])", "type": "reverse of the nitration of the aromatic ring with nitric acid", "delta_h_kcal_per_mol": 20.4}
{"reaction": "CCc1ncc(C(F)(F)F)nc1[N+](=O)[O-] + water (O) -> CCc1cnc(C(F)(F)F)cn1 + nitric acid (O[N+](=O)[O-])", "type": "reverse of the nitration of the aromatic ring with nitric acid", "delta_h_kcal_per_mol": 23.7}
{"reaction": "FC(F)(F)c1cnc(CCCl)cn1 + hydrogen chloride (Cl) -> CCc1cnc(C(F)(F)F)cn1 + chlorine (ClCl)", "type": "reverse of the chlorination of a saturated carbon", "delta_h_kcal_per_mol": 28.4}
{"reaction": "CCc1cnc(C(F)(F)F)c(Cl)n1 + hydrogen chloride (Cl) -> CCc1cnc(C(F)(F)F)cn1 + chlorine (ClCl)", "type": "reverse of the chlorination of the aromatic ring", "delta_h_kcal_per_mol": 26.8}
{"reaction": "C#CCC(O)C(Cl)C(=C)C -> C#CCC(O)=CC(=C)C + hydrogen chloride (Cl)", "type": "reverse of the addition of hydrogen chloride to the C=C bond", "delta_h_kcal_per_mol": 8.5}
{"reaction": "C#CCC(O)=CC1(C)CC=CCC1 -> C#CCC(O)=CC(=C)C + 1,3-butadiene (C=CC=C)", "type": "reverse of the Diels-Alder reaction with 1,3-butadiene", "delta_h_kcal_per_mol": 34.1}
{"reaction": "C#CCC1(O)C=C(C)CCC1 -> C#CCC(O)=CC(=C)C + ethylene (C=C)", "type": "reverse of the Diels-Alder reaction with ethylene", "delta_h_kcal_per_mol": 40.4}
{"reaction": "C#CC(Cl)C(O)=CC(=C)C + hydrogen chloride (Cl) -> C#CCC(O)=CC(=C)C + chlorine (ClCl)", "type": "reverse of the chlorination of a saturated carbon", "delta_h_kcal_per_mol": 23.8}
{"reaction": "C#CCC(O)(Br)CC(=C)C -> C#CCC(O)=CC(=C)C + hydrogen bromide (Br)", "type": "reverse of the addition of hydrogen bromide to the C=C bond", "delta_h_kcal_per_mol": 13.8}
{"reaction": "C#CCC(O)(Br)C(Br)C(=C)C -> C#CCC(O)=CC(=C)C + bromine (BrBr)", "type": "reverse of the addition of bromine to the C=C bond", "delta_h_kcal_per_mol": 23.2}
{"reaction": "propyne (C#CC) + C=C(C)C=C(C)O -> C#CCC(O)=CC(=C)C + methane (C)", "type": "reverse of the exchange of groups with methane", "delta_h_kcal_per_mol": -0.7}
{"reaction": "C#CCC(O)CC(=C)C -> C#CCC(O)=CC(=C)C + hydrogen ([H][H])", "type": "reverse of the hydrogenation of the C=C bond", "delta_h_kcal_per_mol": 23.6}
{"reaction": "NCc1cc(-c2cccc([N+](=O)[O-])c2)ccn1 + water (O) -> NCc1cc(-c2ccccc2)ccn1 + nitric acid (O[N+](=O)[O-])", "type": "reverse of the nitration of the aromatic ring with nitric acid", "delta_h_kcal_per_mol": 29.8}
{"reaction": "NCc1cc(-c2ccccc2)c(Cl)cn1 + hydrogen chloride (Cl) -> NCc1cc(-c2ccccc2)ccn1 + chlorine (ClCl)", "type": "reverse of the chlorination of the aromatic ring", "delta_h_kcal_per_mol": 26.9}
{"reaction": "NCc1nccc(-c2ccccc2)c1[N+](=O)[O-] + water (O) -> NCc1cc(-c2ccccc2)ccn1 + nitric acid (O[N+](=O)[O-])", "type": "reverse of the nitration of the aromatic ring with nitric acid", "delta_h_kcal_per_mol": 24.0}
{"reaction": "NC(Cl)c1cc(-c2ccccc2)ccn1 + hydrogen chloride (Cl) -> NCc1cc(-c2ccccc2)ccn1 + chlorine (ClCl)", "type": "reverse of the chlorination of a saturated carbon", "delta_h_kcal_per_mol": 34.8}
{"reaction": "NCc1cc(-c2ccccc2)cc(Cl)n1 + hydrogen chloride (Cl) -> NCc1cc(-c2ccccc2)ccn1 + chlorine (ClCl)", "type": "reverse of the chlorination of the aromatic ring", "delta_h_kcal_per_mol": 31.1}